## Calculated tautomers (gas phase, 298.15 K, ±0.5 kcal/mol)

tautomer A: tautomer B, ΔH (A to B) (kcal/mol), ΔG (A to B) (kcal/mol)
C=CC(OC(O)=Cc1cccs1)S(C)(=O)=O: C=CC(OC(=O)Cc1cccs1)S(C)(=O)=O, -19.1, -19.5
C=CC1=CC(C(C)=O)C=CN1: CCc1cc(C(C)=O)ccn1, -30.1, -29.9
CC=C1C=C(C(C)=O)C=CN1: CCc1cc(C(C)=O)ccn1, -18.8, -18.3
C=CC1=CC(C(=C)O)C=CN1: CCc1cc(C(C)=O)ccn1, -41.6, -41.7
C=C(O)C1=CC(=CC)NC=C1: CCc1cc(C(C)=O)ccn1, -30.9, -30.8